# Geometry and vibrations, computed (isolated molecules, Å, at the energy minimum)

## OC/C=C\C=N\F, C4H6FNO

Frequencies (harmonic, cm-1): 72, 136, 144, 224, 267, 267, 409, 453, 528, 744, 759, 881, 941, 978, 1012, 1039, 1080, 1169, 1238, 1280, 1282, 1300, 1442, 1474, 1509, 1623, 1716, 2996, 3024, 3158, 3186, 3229, 3862
Zero-point energy: 260 kJ/mol
Entropy at 298.15 K (vibrations below 60 cm^-1 counted as 60): 361.6 J/(mol K)
Rotational constants (GHz): 5.788, 1.310, 1.076

13
OC/C=C\C=N\F
H 0.077 1.595 1.628
C 1.099 -0.156 -1.235
H 1.131 0.442 -2.152
H -1.348 -0.875 0.354
C -0.002 0.821 0.876
C -1.143 -0.066 1.039
H 2.075 -0.643 -1.137
H 0.233 -1.689 -2.051
O 0.064 -1.118 -1.301
H 1.715 1.524 -0.037
C 0.933 0.775 -0.082
F -2.939 -0.779 2.050
N -1.895 0.168 2.047

## OCC/C=C\C=N/Br, C5H8BrNO

Frequencies (harmonic, cm-1): 27, 52, 120, 145, 212, 242, 317, 367, 433, 463, 556, 576, 663, 782, 860, 904, 924, 1007, 1018, 1050, 1087, 1145, 1204, 1240, 1276, 1328, 1349, 1390, 1416, 1436, 1496, 1516, 1616, 1679, 3020, 3053, 3109, 3117, 3135, 3152, 3202, 3823
Zero-point energy: 332 kJ/mol
Entropy at 298.15 K (vibrations below 60 cm^-1 counted as 60): 405.7 J/(mol K)
Rotational constants (GHz): 4.083, 0.471, 0.451

16
OCC/C=C\C=N/Br
H 0.180 0.919 1.895
O -0.996 1.058 -1.554
N -0.469 -3.101 -0.148
C 0.320 0.307 1.010
H 1.792 1.621 0.231
Br -1.255 -3.840 1.415
C -0.091 -1.878 -0.060
H -0.658 -1.296 1.948
C 0.009 1.836 -0.934
H 0.533 2.345 -1.740
H 1.448 0.255 -0.822
C -0.174 -0.942 1.049
H -0.430 2.598 -0.284
H 0.337 -1.526 -0.995
H -1.541 0.668 -0.866
C 0.995 0.976 -0.144

## OCC/C=C\C=N/C(F)(F)F, C6H8F3NO

Frequencies (harmonic, cm-1): 25, 46, 66, 122, 140, 210, 239, 285, 337, 347, 394, 469, 491, 532, 559, 621, 654, 748, 795, 842, 864, 907, 976, 1010, 1023, 1054, 1085, 1145, 1189, 1199, 1219, 1246, 1273, 1299, 1345, 1391, 1405, 1416, 1466, 1500, 1516, 1655, 1696, 3022, 3058, 3114, 3120, 3152, 3167, 3217, 3825
Zero-point energy: 374 kJ/mol
Entropy at 298.15 K (vibrations below 60 cm^-1 counted as 60): 438.7 J/(mol K)
Rotational constants (GHz): 2.581, 0.482, 0.455

19
OCC/C=C\C=N/C(F)(F)F
H -1.299 -0.553 0.773
F 0.956 2.003 2.478
F 1.488 0.082 3.314
H 1.839 -0.562 -1.294
C 0.809 -0.127 0.453
O -1.468 0.899 -1.829
H -1.039 -1.590 -0.990
C 0.465 0.927 3.115
H 0.147 -2.019 -2.216
C 0.878 -0.624 -0.795
N -0.616 0.329 2.424
C -0.420 -0.125 1.241
H 1.702 0.284 0.898
H -1.592 -0.590 -3.168
F 0.059 1.335 4.309
C -0.237 -1.196 -1.610
C -0.825 -0.137 -2.544
H -0.800 1.403 -1.358
H -0.048 0.262 -3.201

## OCC/C=C\C=N\CF, C6H10FNO

Frequencies (harmonic, cm-1): 35, 60, 105, 132, 179, 228, 268, 304, 363, 378, 424, 533, 604, 662, 784, 860, 905, 973, 1005, 1010, 1019, 1059, 1083, 1095, 1110, 1161, 1209, 1239, 1274, 1291, 1344, 1372, 1386, 1411, 1424, 1455, 1493, 1503, 1518, 1668, 1705, 3012, 3052, 3068, 3108, 3115, 3121, 3134, 3150, 3185, 3812
Zero-point energy: 415 kJ/mol
Entropy at 298.15 K (vibrations below 60 cm^-1 counted as 60): 413.0 J/(mol K)
Rotational constants (GHz): 2.705, 0.767, 0.669

19
OCC/C=C\C=N\CF
C 2.554 0.188 -0.496
C -3.020 1.123 1.151
H -4.037 0.954 0.802
C -0.465 -1.304 0.106
O 2.115 0.807 0.697
C 1.387 -0.332 -1.335
H -0.887 0.831 -0.231
H 1.136 -2.400 -0.638
F -2.520 2.211 0.446
H -3.028 1.397 2.205
H -0.873 -2.168 0.615
C -1.229 -0.073 0.266
H 0.730 0.504 -1.568
H 1.623 0.154 1.203
N -2.277 -0.078 0.995
H 3.252 -0.627 -0.280
C 0.663 -1.424 -0.614
H 1.782 -0.716 -2.277
H 3.094 0.954 -1.049

## OCC/C=C/C=N\[SiH3], C5H11NOSi

Frequencies (harmonic, cm-1): 32, 78, 87, 111, 153, 171, 238, 298, 344, 390, 427, 496, 550, 730, 731, 737, 821, 879, 926, 955, 973, 980, 982, 1005, 1016, 1087, 1112, 1159, 1207, 1223, 1304, 1328, 1358, 1384, 1426, 1427, 1481, 1519, 1681, 1708, 2208, 2270, 2272, 3010, 3019, 3042, 3100, 3115, 3128, 3171, 3814
Zero-point energy: 399 kJ/mol
Entropy at 298.15 K (vibrations below 60 cm^-1 counted as 60): 421.1 J/(mol K)
Rotational constants (GHz): 3.746, 0.605, 0.565

19
OCC/C=C/C=N\[SiH3]
C -0.114 0.189 0.582
C -0.239 1.525 1.172
H 0.720 1.982 1.441
Si -2.962 1.795 1.102
C 1.888 -1.542 -1.646
H 0.703 -0.090 -2.145
O 0.964 -0.932 -2.526
H -3.222 0.455 0.523
H 2.105 -2.519 -2.072
N -1.302 2.185 1.394
H 1.970 0.195 0.685
H 2.032 -2.279 0.358
C 1.088 -0.373 0.397
H -3.659 1.885 2.396
H 0.389 -2.265 -0.296
H -3.487 2.811 0.175
H 2.824 -0.976 -1.609
C 1.321 -1.703 -0.238
H -1.019 -0.341 0.307

## OCC/C=C\C=N\[SiH3], C5H11NOSi

Frequencies (harmonic, cm-1): 87, 96, 104, 139, 166, 206, 240, 291, 354, 442, 524, 604, 666, 702, 718, 744, 859, 879, 921, 960, 961, 970, 975, 1005, 1020, 1040, 1113, 1123, 1213, 1273, 1279, 1355, 1388, 1412, 1446, 1477, 1496, 1531, 1657, 1695, 2222, 2271, 2278, 2984, 3005, 3046, 3058, 3104, 3149, 3174, 3610
Zero-point energy: 401 kJ/mol
Entropy at 298.15 K (vibrations below 60 cm^-1 counted as 60): 405.4 J/(mol K)
Rotational constants (GHz): 2.539, 1.025, 0.817

19
OCC/C=C\C=N\[SiH3]
H -0.658 -2.457 -1.334
C 0.603 -0.705 -1.304
C -0.803 -1.603 0.567
H -0.802 1.165 0.051
O -1.631 1.239 0.550
H -2.454 0.097 2.003
C -1.478 0.512 1.746
Si 1.909 1.558 -1.738
H -1.172 1.171 2.565
H 1.199 2.711 -2.312
C -0.446 -0.612 1.626
H -0.391 -1.122 2.590
N 0.737 0.522 -0.971
H 0.528 -0.169 1.421
H 2.639 0.829 -2.801
C -0.349 -1.638 -0.696
H -1.499 -2.381 0.857
H 1.210 -1.140 -2.110
H 2.856 2.022 -0.710